Enthalpies of isomers (calculated, gas phase, 298.15 K, ±1 kJ/mol)

C10H9ClO2

isomer	ΔH relative to the lowest isomer listed (kJ/mol)
O=C1OC[C@H](Cl)[C@H]1c1ccccc1	0
O=C1OC[C@H](Cl)[C@@H]1c1ccccc1	4

C13H24N2

isomer	ΔH relative to the lowest isomer listed (kJ/mol)
C1CN[C@H]2[C@H](C1)CCC[C@H]1CCCN[C@@H]12	0
C1CN[C@H]2[C@H](C1)CCC[C@H]1CCCN[C@H]12	2
C1CN[C@H]2[C@H](C1)CCC[C@@H]1CCCN[C@H]12	4
C1CN[C@H]2[C@@H](C1)CCC[C@H]1CCCN[C@H]12	13

C12H19BN2O2S

isomer	ΔH relative to the lowest isomer listed (kJ/mol)
C#C[C@H]1N[C@@H](B(O)O)[C@H]2SCC[C@]23CNCC[C@H]13	0
C#C[C@H]1N[C@H](B(O)O)[C@@H]2SCC[C@@]23CNCC[C@@H]13	10
C#C[C@H]1N[C@@H](B(O)O)[C@H]2SCC[C@@]23CNCC[C@@H]13	55